Computed heats of reaction (gas phase, 298.15 K, ±0.5 to 1.1 kcal/mol)

| reaction | heat of reaction (kcal/mol) |
| --- | --- |
| C=CC#Cc1nccs1 + water, O → OCCC#Cc1nccs1 | -7.9 |
| C=CC#Cc1nccs1 + bromine, BrBr → BrCC(Br)C#Cc1nccs1 | -22.8 |
| NC(S)C(=O)OCC=O + hydrogen peroxide, OO → NC(S)C(=O)OCC(=O)O + water, O | -88.3 |
| NC(S)C(=O)OCC=O + methanol, CO → COC(O)COC(=O)C(N)S | -11.6 |
| C=CCC1C=C(C2CCC2)C1 + hydrogen, [H][H] → CCCC1C=C(C2CCC2)C1 | -29.9 |
| C=CCC1C=C(C2CCC2)C1 + bromine, BrBr → C=CCC1CC(Br)(C2CCC2)C1Br | -35.3 |
| C=CCOC(C=C)C1CO1 + chlorine, ClCl → C=CCOC(C=C)C1OC1Cl + hydrogen chloride, Cl | -30.7 |
| C=CCOC(C=C)C1CO1 + bromine, BrBr → C=CCOC(C(Br)CBr)C1CO1 | -28.2 |
| CNC12CCCC(C(=O)Nc3ncc[nH]3)C1COCC2 + methane, C → CNC12CCCC(C)C1COCC2 + O=CNc1ncc[nH]1 | 11.0 |
| CNC12CCCC(C(=O)Nc3ncc[nH]3)C1COCC2 + chlorine, ClCl → CNC12CCCC(C(=O)Nc3nc(Cl)c[nH]3)C1COCC2 + hydrogen chloride, Cl | -27.0 |
| NC(=O)c1ccc2c(C=O)c[nH]c2c1 + water, O → NC(=O)c1ccc2c(C(O)O)c[nH]c2c1 | -2.2 |
| NC(=O)c1ccc2c(C=O)c[nH]c2c1 + water, O → ammonia, N + O=Cc1c[nH]c2cc(C(=O)O)ccc12 | 0.1 |
| CC(=O)c1cccc2cc(C(F)(F)F)[nH]c12 + chlorine, ClCl → CC(=O)c1ccc(Cl)c2cc(C(F)(F)F)[nH]c12 + hydrogen chloride, Cl | -29.6 |
| CC(=O)c1cccc2cc(C(F)(F)F)[nH]c12 + hydrogen cyanide, C#N → CC(O)(C#N)c1cccc2cc(C(F)(F)F)[nH]c12 | -4.5 |
| CS(=O)(=O)C1C=COC1 + water, O → CS(=O)(=O)C1COCC1O | -5.4 |
| CS(=O)(=O)C1C=COC1 + hydrogen bromide, Br → CS(=O)(=O)C1COC(Br)C1 | -15.7 |
| CCCCC(Cl)CN → CCCC=CCN + hydrogen chloride, Cl | 16.9 |
| CCCCC(Cl)CN + chlorine, ClCl → CCCCC(Cl)(Cl)CN + hydrogen chloride, Cl | -29.6 |
| CSC(O)C(=O)OCC(N)=O + methane, C → acetamide, CC(N)=O + COC(=O)C(O)SC | 5.5 |
| CSC(O)C(=O)OCC(N)=O + chlorine, ClCl → NC(=O)COC(=O)C(O)SCCl + hydrogen chloride, Cl | -23.9 |
| CC(C)(Cl)CC=O + methane, C → ethane, CC + CC(Cl)CC=O | 5.6 |
| CC(C)(Cl)CC=O + water, O → CC(C)(O)CC=O + hydrogen chloride, Cl | 2.2 |
| CC(=O)NC1CN(N(C)C)CCO1 + chlorine, ClCl → CC(=O)NC1(Cl)CN(N(C)C)CCO1 + hydrogen chloride, Cl | -30.9 |
| CC(=O)NC1CN(N(C)C)CCO1 + methane, C → ethane, CC + CN(C)N1CCOC(NC=O)C1 | 9.5 |